# Electron affinities of radicals (calculated, gas phase, 298.15 K, machine-learned potential, ±0.5 kcal/mol)

radical          anion             electron affinity (kcal/mol)
C=CC(=O)[CH]COC  C=CC(=O)[CH-]COC  51.0